Geometry and vibrations, calculated (gas phase, Å, at the energy minimum)

Cc1ccc([C@@H](C)[C@@H]2SCC[C@]3(/C=N\O)C[C@@H](Br)SC[C@@H]3S2)cc1, C18H24BrNOS3

Harmonic vibrations (cm^-1): 22, 29, 37, 48, 58, 66, 80, 99, 111, 126, 140, 153, 163, 189, 196, 208, 216, 231, 252, 262, 272, 289, 299, 309, 330, 350, 365, 384, 404, 415, 425, 430, 440, 452, 485, 524, 532, 592, 615, 638, 649, 652, 681, 690, 726, 740, 754, 760, 784, 804, 826, 832, 843, 853, 863, 872, 897, 923, 938, 948, 957, 962, 984, 1006, 1021, 1031, 1042, 1061, 1065, 1072, 1095, 1098, 1102, 1118, 1143, 1144, 1174, 1187, 1200, 1209, 1213, 1218, 1243, 1249, 1250, 1263, 1287, 1306, 1320, 1324, 1333, 1339, 1341, 1343, 1361, 1378, 1381, 1389, 1402, 1411, 1418, 1445, 1459, 1471, 1486, 1495, 1497, 1501, 1503, 1516, 1556, 1619, 1664, 1699, 3009, 3017, 3036, 3039, 3039, 3050, 3055, 3059, 3089, 3106, 3107, 3110, 3114, 3120, 3124, 3124, 3128, 3146, 3167, 3171, 3172, 3184, 3205, 3840
Zero-point energy: 1027.8 kJ/mol
Entropy at 298.15 K (vibrations below 60 cm^-1 counted as 60): 700.2 J/(mol K)
Rotational constants (GHz): 0.214, 0.127, 0.091

48
Cc1ccc([C@@H](C)[C@@H]2SCC[C@]3(/C=N\O)C[C@@H](Br)SC[C@@H]3S2)cc1 C18H24BrNOS3
C -1.5093 -2.4762 0.7293
C -2.2488 -0.6286 2.0535
C -2.8734 -0.6910 -0.4095
H 2.3545 0.7526 -3.0451
H 1.9302 -0.4607 -1.8555
H -0.3860 -2.3986 5.1549
S -1.1771 1.5713 -0.4227
H 0.1855 -0.1083 1.5060
H -2.5331 0.6338 -2.0542
C 3.0039 1.7441 -0.6496
H -1.4842 -3.0093 -0.2123
H 3.6901 1.9712 -1.4648
H -1.6234 -0.6366 4.1033
O 2.7644 2.8973 -3.4552
N 1.7179 3.5780 -2.8080
C 1.2099 2.9274 -1.8335
H -0.2607 -3.9597 4.3410
C -0.0902 -2.8896 4.2301
C -4.1129 0.1398 -0.0906
C 3.5067 0.5237 0.0973
H -0.2945 -3.9293 1.7264
H -3.1860 -1.5306 -1.0392
C -1.9154 0.1481 -1.2959
H 3.0228 3.5317 -4.1274
H -4.7974 -0.4213 0.5437
H 0.7370 2.1347 0.6356
H -4.6340 0.4073 -1.0094
C -0.8365 -2.9973 1.8260
H -3.8494 1.0633 0.4245
C 1.5758 1.5790 -1.2422
H 0.4107 3.4844 -1.3602
H 0.5028 -0.2839 -3.9920
C 0.5995 1.3033 -0.0657
Br 5.3120 0.8625 0.7422
S 2.5112 0.1167 1.5408
H 0.8575 -0.8512 0.0652
C 1.6015 0.4744 -2.3110
H 3.6136 -0.3441 -0.5470
C -2.2096 -1.2706 0.8168
S -0.7893 -0.9564 -2.1656
H -0.2632 1.1159 -3.2584
C 0.9069 0.0277 0.7030
H -2.7909 0.2991 2.1658
C -1.5809 -1.1578 3.1553
H 0.9817 -2.7389 4.0978
H 3.0105 2.5901 0.0402
C -0.8510 -2.3396 3.0571
C 0.2907 0.2022 -3.0405

C#CCCO/C=C/SC, C7H10OS

Harmonic vibrations (cm^-1): 35, 53, 89, 107, 141, 178, 208, 281, 284, 327, 348, 370, 520, 627, 648, 660, 729, 793, 848, 867, 906, 967, 975, 995, 1039, 1057, 1107, 1217, 1246, 1273, 1296, 1349, 1354, 1374, 1422, 1472, 1474, 1490, 1518, 1652, 2182, 3021, 3045, 3055, 3073, 3103, 3138, 3145, 3185, 3210, 3464
Zero-point energy: 400.3 kJ/mol
Entropy at 298.15 K (vibrations below 60 cm^-1 counted as 60): 436.6 J/(mol K)
Rotational constants (GHz): 3.812, 0.464, 0.445

19
C#CCCO/C=C/SC C7H10OS
H 1.0950 -0.0627 0.7505
H -0.2349 1.1645 -4.8535
C -0.3071 -0.5177 -1.5761
C 0.4013 -0.8238 1.1157
C 0.4548 -0.9197 2.6284
H -0.2522 1.9076 -3.2402
H 0.0008 2.3910 4.2778
C 0.0263 1.0231 -3.8069
H 1.4215 -1.3358 2.9145
H -0.3128 -1.6171 2.9642
C 0.2697 0.3729 3.2831
C 0.1308 1.4470 3.8102
H 0.7281 -0.7886 -1.4212
S -0.8918 -0.4189 -3.2266
O -0.9244 -0.4781 0.7545
H 1.0975 0.8523 -3.7294
H -2.1984 -0.0705 -0.7477
C -1.1678 -0.3396 -0.5648
H 0.6633 -1.7859 0.6677

C#CCCO/C=C\SC, C7H10OS

Harmonic vibrations (cm^-1): 20, 37, 58, 102, 116, 162, 175, 250, 313, 347, 392, 469, 511, 647, 656, 672, 714, 746, 785, 798, 882, 969, 977, 988, 1020, 1059, 1099, 1146, 1223, 1279, 1311, 1339, 1355, 1375, 1420, 1479, 1486, 1493, 1514, 1680, 2178, 3033, 3048, 3055, 3100, 3133, 3138, 3151, 3153, 3203, 3464
Zero-point energy: 399.1 kJ/mol
Entropy at 298.15 K (vibrations below 60 cm^-1 counted as 60): 441.6 J/(mol K)
Rotational constants (GHz): 4.373, 0.464, 0.451

19
C#CCCO/C=C\SC C7H10OS
H -1.6983 1.5907 0.8715
S 2.7762 -0.1751 -0.3676
H 3.9099 0.0370 -2.4861
H -5.2312 -0.6770 2.2222
C 3.6182 -0.7867 -1.8386
H -0.4513 1.5782 -0.9762
C -4.2300 -0.6521 1.8712
C 0.3552 1.0445 -0.4854
C -1.7155 -0.5685 0.9954
C 1.4437 0.6442 -1.1455
C -1.1020 0.7903 1.3175
H -1.6830 -0.7335 -0.0826
H -1.1133 -1.3485 1.4608
H 4.5132 -1.2993 -1.4955
O 0.2370 0.8634 0.8575
H 1.5387 0.8797 -2.1955
H 2.9914 -1.4888 -2.3822
H -1.0640 0.9445 2.3925
C -3.0948 -0.6430 1.4668

C=C(C)[P@@H]COC(F)(F)F, C5H8F3OP

Harmonic vibrations (cm^-1): 19, 44, 53, 112, 147, 181, 218, 264, 320, 376, 433, 440, 461, 593, 623, 628, 669, 685, 728, 789, 853, 883, 926, 963, 981, 1026, 1070, 1074, 1188, 1238, 1256, 1278, 1302, 1371, 1411, 1446, 1485, 1491, 1504, 1669, 2430, 3028, 3058, 3092, 3115, 3123, 3134, 3225
Zero-point energy: 337.4 kJ/mol
Entropy at 298.15 K (vibrations below 60 cm^-1 counted as 60): 441.4 J/(mol K)
Rotational constants (GHz): 1.932, 0.620, 0.574

18
C=C(C)[P@@H]COC(F)(F)F C5H8F3OP
C 1.5563 -0.1324 -2.0734
H 0.9207 2.5429 -0.3545
C -2.1175 -1.1117 1.0672
P 1.6930 -0.1191 0.6838
H 0.3254 2.1654 -1.9779
H -0.3679 0.6471 1.6973
F -2.2309 -1.6654 2.2801
H -0.5796 1.6457 -0.5553
C 0.4233 1.7856 -0.9627
F -2.6681 0.1075 1.1546
H 1.3290 0.2911 -3.0437
H 0.1859 -0.8704 2.4223
C 1.1854 0.4915 -0.9526
H 2.0886 -1.0733 -2.0549
F -2.8290 -1.8248 0.2153
C 0.0501 -0.3366 1.4817
H 1.8876 -1.4719 0.3388
O -0.8522 -1.0712 0.6341